## Electron affinities of radicals (calculated, gas phase, 298.15 K, ±0.5 kcal/mol)

radical: anion; electron affinity (kcal/mol)
NC(=O)[C]1CC(S)CO1: NC(=O)[C-]1CC(S)CO1; 26.4
N#C[CH]CC=CCc1ccccc1: N#C[CH-]CC=CCc1ccccc1; 36.8
C=COC([CH]C#N)C=Cc1ccc(C#N)cc1: C=COC(C=Cc1ccc(C#N)cc1)[CH-]C#N; 55.7
NC(=O)C1CC([S])CO1: NC(=O)C1CC([S-])CO1; 59.3
CC(C)(C)c1ccc2ccc([O])cc2n1: CC(C)(C)c1ccc2ccc([O-])cc2n1; 60.6
[CH2]S(=O)(=O)c1nc(C=C)co1: C=Cc1coc(S([CH2-])(=O)=O)n1; 63.5
CS(=O)(=O)[CH]C=C=CC(=O)O: CS(=O)(=O)[CH-]C=C=CC(=O)O; 64.0
CP(C)[N]C(=O)NC=O: CP(C)[N-]C(=O)NC=O; 65.5
[CH2]S(=O)(=O)CC=C=CC(=O)O: [CH2-]S(=O)(=O)CC=C=CC(=O)O; 70.7
CP(C)NC(=O)[N]C=O: CP(C)NC(=O)[N-]C=O; 89.6
CS(=O)(=O)CC=C=CC([O])=O: CS(=O)(=O)CC=C=CC(=O)[O-]; 97.3